**Computed conformers of CC(C)(C)CC(=O)/N=C/C1CCC1 (isolated molecules, atoms numbered as in the SMILES, hydrogens last, ±0.004 eV)**

conformer: shape, ΔE (eV)
1: C1-C2-C5-C6 -66°; C2-C5-C6-O7 80°; C5-C6-N8-C9 -133°; N8-C9-C10-C11 -106°, 0.000
2: C1-C2-C5-C6 177°; C2-C5-C6-O7 10°; C5-C6-N8-C9 136°; N8-C9-C10-C11 0°, 0.001
3: C1-C2-C5-C6 179°; C2-C5-C6-O7 82°; C5-C6-N8-C9 -129°; N8-C9-C10-C11 -101°, 0.002
4: C1-C2-C5-C6 174°; C2-C5-C6-O7 77°; C5-C6-N8-C9 -134°; N8-C9-C10-C11 127°, 0.002
5: C1-C2-C5-C6 177°; C2-C5-C6-O7 79°; C5-C6-N8-C9 -134°; N8-C9-C10-C11 101°, 0.004